**Bond dissociation enthalpy by substituent (computed, isolated molecules, 298.15 K, machine-learned potential, ±0.5 kcal/mol)**

substituent,molecule,product,bond dissociation enthalpy (kcal/mol)
4-(trifluoromethyl)phenyl,N=C(CC(=O)O)OCc1ccc(C(F)(F)F)cc1,N=C([O])CC(=O)O + [CH2]c1ccc(C(F)(F)F)cc1,68.2
cyano,N#CCOC(=N)CC(=O)O,[CH2]C#N + N=C([O])CC(=O)O,69.6
silyl,N=C(CC(=O)O)OC[SiH3],N=C([O])CC(=O)O + [CH2][SiH3],74.3
cyclopropyl,N=C(CC(=O)O)OCC1CC1,N=C([O])CC(=O)O + [CH2]C1CC1,78.8
H,COC(=N)CC(=O)O,[CH3] + N=C([O])CC(=O)O,79.5
amino,N=C(CC(=O)O)OCN,N=C([O])CC(=O)O + [CH2]N,80.8
2-oxopropyl,CC(=O)CCOC(=N)CC(=O)O,[CH2]CC(C)=O + N=C([O])CC(=O)O,80.9
isopropyl,CC(C)COC(=N)CC(=O)O,[CH2]C(C)C + N=C([O])CC(=O)O,82.0

substituent,molecule,product,bond dissociation enthalpy (kcal/mol)
aminomethyl,CN(C)C(N)C(=O)OCCN,CN(C)C([NH])C(=O)OCCN + [H],101.8
mercapto,CN(C)C(N)C(=O)OCS,CN(C)C([NH])C(=O)OCS + [H],102.3
cyano,CN(C)C(N)C(=O)OCC#N,CN(C)C([NH])C(=O)OCC#N + [H],102.6
benzyl,CN(C)C(N)C(=O)OCCc1ccccc1,CN(C)C([NH])C(=O)OCCc1ccccc1 + [H],102.6
hydroxy,CN(C)C(N)C(=O)OCO,CN(C)C([NH])C(=O)OCO + [H],102.8
acetyl,CC(=O)COC(=O)C(N)N(C)C,CC(=O)COC(=O)C([NH])N(C)C + [H],102.9
ethynyl,C#CCOC(=O)C(N)N(C)C,C#CCOC(=O)C([NH])N(C)C + [H],102.9
tert-butyl,CN(C)C(N)C(=O)OCC(C)(C)C,CN(C)C([NH])C(=O)OCC(C)(C)C + [H],103.2
chloro,CN(C)C(N)C(=O)OCCl,CN(C)C([NH])C(=O)OCCl + [H],103.4
phenyl,CN(C)C(N)C(=O)OCc1ccccc1,CN(C)C([NH])C(=O)OCc1ccccc1 + [H],103.7
methoxy,COCOC(=O)C(N)N(C)C,COCOC(=O)C([NH])N(C)C + [H],103.8
vinyl,C=CCOC(=O)C(N)N(C)C,C=CCOC(=O)C([NH])N(C)C + [H],103.8

substituent,molecule,product,bond dissociation enthalpy (kcal/mol)
H,CCCOP(=O)(OC)OC,[CH2]C + [CH2]OP(=O)(OC)OC,90.2
mercapto,COP(=O)(OC)OCCCS,[CH2]OP(=O)(OC)OC + [CH2]CS,90.9
methoxy,COCCCOP(=O)(OC)OC,[CH2]COC + [CH2]OP(=O)(OC)OC,91.3
carboxy,COP(=O)(OC)OCCCC(=O)O,[CH2]OP(=O)(OC)OC + [CH2]CC(=O)O,91.4
acetyl,COP(=O)(OC)OCCCC(C)=O,[CH2]OP(=O)(OC)OC + [CH2]CC(C)=O,92.4
hydroxymethyl,COP(=O)(OC)OCCCCO,[CH2]OP(=O)(OC)OC + [CH2]CCO,93.4
acetoxy,COP(=O)(OC)OCCCOC(C)=O,[CH2]OP(=O)(OC)OC + [CH2]COC(C)=O,94.1
hydroxy,COP(=O)(OC)OCCCO,[CH2]OP(=O)(OC)OC + [CH2]CO,95.0